Conformers, computed (isolated molecules, atoms numbered as in the SMILES, hydrogens last, ±0.004 eV)

**C#CCCCc1ccc(C(F)(F)F)cc1**

conformer: shape | energy above the lowest (eV)
1: C2-C3-C4-C5 60°; C3-C4-C5-C6 60°; C4-C5-C6-C7 78°; C8-C9-C10-F11 84° | 0.000
2: C2-C3-C4-C5 60°; C3-C4-C5-C6 60°; C4-C5-C6-C7 78°; C8-C9-C10-F11 29° | 0.000
3: C2-C3-C4-C5 63°; C3-C4-C5-C6 -178°; C4-C5-C6-C7 -96°; C8-C9-C10-F11 -176° | 0.034
4: C2-C3-C4-C5 178°; C3-C4-C5-C6 62°; C4-C5-C6-C7 71°; C8-C9-C10-F11 -151° | 0.048
5: C2-C3-C4-C5 178°; C3-C4-C5-C6 62°; C4-C5-C6-C7 71°; C8-C9-C10-F11 31° | 0.048

**C#CCCCc1ccc(C)cc1**

1: C2-C3-C4-C5 61°; C3-C4-C5-C6 61°; C4-C5-C6-C7 77° | 0.000
2: C2-C3-C4-C5 61°; C3-C4-C5-C6 61°; C4-C5-C6-C7 78° | 0.001
3: C2-C3-C4-C5 -63°; C3-C4-C5-C6 -179°; C4-C5-C6-C7 90° | 0.034
4: C2-C3-C4-C5 179°; C3-C4-C5-C6 62°; C4-C5-C6-C7 -107° | 0.036
5: C2-C3-C4-C5 -178°; C3-C4-C5-C6 -62°; C4-C5-C6-C7 107° | 0.036

**C#CCCCc1ccc([N+](=O)[O-])cc1**

1: C2-C3-C4-C5 -59°; C3-C4-C5-C6 -60°; C4-C5-C6-C7 100°; C8-C9-N10-O11 -179° | 0.000
2: C2-C3-C4-C5 -63°; C3-C4-C5-C6 180°; C4-C5-C6-C7 -88°; C8-C9-N10-O11 0° | 0.031
3: C2-C3-C4-C5 178°; C3-C4-C5-C6 63°; C4-C5-C6-C7 72°; C8-C9-N10-O11 0° | 0.052
4: C2-C3-C4-C5 180°; C3-C4-C5-C6 -180°; C4-C5-C6-C7 89°; C8-C9-N10-O11 0° | 0.055

**C#CCCCc1ccco1**

1: C2-C3-C4-C5 -60°; C3-C4-C5-C6 -60°; C4-C5-C6-C7 111° | 0.000
2: C2-C3-C4-C5 62°; C3-C4-C5-C6 178°; C4-C5-C6-C7 114° | 0.032
3: C2-C3-C4-C5 -180°; C3-C4-C5-C6 -61°; C4-C5-C6-C7 117° | 0.033
4: C2-C3-C4-C5 62°; C3-C4-C5-C6 65°; C4-C5-C6-C7 97° | 0.051
5: C2-C3-C4-C5 180°; C3-C4-C5-C6 177°; C4-C5-C6-C7 114° | 0.054

**C#CCCCc1ccncc1**

1: C2-C3-C4-C5 60°; C3-C4-C5-C6 61°; C4-C5-C6-C7 78° | 0.000
2: C2-C3-C4-C5 -62°; C3-C4-C5-C6 -180°; C4-C5-C6-C7 90° | 0.030
3: C2-C3-C4-C5 -178°; C3-C4-C5-C6 -62°; C4-C5-C6-C7 109° | 0.045
4: C2-C3-C4-C5 -180°; C3-C4-C5-C6 -180°; C4-C5-C6-C7 87° | 0.051

**(2-hydroxyethyl)acetylene (C#CCCO)**

1: C2-C3-C4-O5 -60°; C3-C4-O5-H11 58° | 0.000
2: C2-C3-C4-O5 -179°; C3-C4-O5-H11 -177° | 0.050
3: C2-C3-C4-O5 68°; C3-C4-O5-H11 -171° | 0.097
4: C2-C3-C4-O5 62°; C3-C4-O5-H11 62° | 0.105